# Computed vibrations of CC(=O)/N=C\C=C\c1ccc(C)cc1, C12H13NO (isolated molecules, harmonic)

Harmonic vibrations (cm^-1): 18, 24, 33, 57, 68, 105, 133, 146, 182, 274, 288, 314, 372, 384, 413, 456, 515, 533, 562, 639, 650, 695, 721, 779, 812, 824, 847, 866, 878, 958, 964, 986, 995, 1008, 1021, 1038, 1064, 1069, 1133, 1159, 1204, 1234, 1241, 1245, 1290, 1330, 1334, 1350, 1395, 1418, 1421, 1446, 1475, 1483, 1494, 1502, 1553, 1614, 1658, 1667, 1683, 1758, 3041, 3053, 3107, 3107, 3127, 3130, 3136, 3171, 3171, 3173, 3188, 3191, 3199
Zero-point energy: 138.1 kcal/mol
Entropy at 298.15 K (vibrations below 60 cm^-1 counted as 60): 506.2 J/(mol K)
Rotational constants (GHz): 1.950, 0.247, 0.228